**Bond strengths (calculated, isolated molecules, 298.15 K, some bonds left out, ±0.5 kcal/mol)**

COC(=O)CC(=O)Nc1cccc(Cl)c1

| bond | radicals formed | bond dissociation enthalpy (kcal/mol) |
| --- | --- | --- |
| C-C | [CH2]C(=O)OC + O=[C]Nc1cccc(Cl)c1 | 85.2 |
| C-N | COC(=O)C[C]=O + [NH]c1cccc(Cl)c1 | 87.7 |
| C-O | [CH3] (methyl radical) + [O]C(=O)CC(=O)Nc1cccc(Cl)c1 | 90.9 |
| C-C | CO[C]=O + [CH2]C(=O)Nc1cccc(Cl)c1 | 90.9 |
| C-H | COC(=O)[CH]C(=O)Nc1cccc(Cl)c1 + [H] (hydrogen atom) | 92.3 |
| C-Cl | COC(=O)CC(=O)Nc1c[c]ccc1 + [Cl] (chlorine atom) | 96.7 |
| C-H | [CH2]OC(=O)CC(=O)Nc1cccc(Cl)c1 + [H] (hydrogen atom) | 100.2 |
| N-H | COC(=O)CC(=O)[N]c1cccc(Cl)c1 + [H] (hydrogen atom) | 100.5 |
| C-O | C[O] (methoxy radical) + O=[C]CC(=O)Nc1cccc(Cl)c1 | 102.3 |
| C-H | COC(=O)CC(=O)Nc1c[c]cc(Cl)c1 + [H] (hydrogen atom) | 112.8 |
| C-N | COC(=O)CC([NH])=O + Clc1c[c]ccc1 | 113.1 |
| C-H | COC(=O)CC(=O)Nc1[c]ccc(Cl)c1 + [H] (hydrogen atom) | 113.9 |
| C-H | COC(=O)CC(=O)Nc1[c]c(Cl)ccc1 + [H] (hydrogen atom) | 114.8 |
| C-H | COC(=O)CC(=O)Nc1cc[c]c(Cl)c1 + [H] (hydrogen atom) | 115.1 |

CC#CCCO

| bond | radicals formed | bond dissociation enthalpy (kcal/mol) |
| --- | --- | --- |
| C-C | [CH2]C#CC + [CH2]O | 76.4 |
| C-H | CC#C[CH]CO + [H] (hydrogen atom) | 90.2 |
| C-H | [CH2]C#CCCO + [H] (hydrogen atom) | 91.2 |
| C-H | CC#CC[CH]O + [H] (hydrogen atom) | 95.6 |
| C-O | [CH2]CC#CC + [OH] (hydroxyl radical) | 96.2 |
| O-H | CC#CCC[O] + [H] (hydrogen atom) | 105.8 |
| C-C | [CH3] (methyl radical) + [C]#CCCO | 125.2 |
| C-C | [C]#CC + [CH2]CO | 125.6 |

O=C(O)N1CCC(F)CC1

| bond | radicals formed | bond dissociation enthalpy (kcal/mol) |
| --- | --- | --- |
| C-H | O=C(O)N1[CH]CC(F)CC1 + [H] (hydrogen atom) | 94.6 |
| C-N | O=[C]O + FC1CC[N]CC1 | 97.5 |
| C-H | O=C(O)N1CC[C](F)CC1 + [H] (hydrogen atom) | 98.8 |
| C-H | O=C(O)N1C[CH]C(F)CC1 + [H] (hydrogen atom) | 101.8 |
| C-O | O=[C]N1CCC(F)CC1 + [OH] (hydroxyl radical) | 107.8 |
| O-H | [O]C(=O)N1CCC(F)CC1 + [H] (hydrogen atom) | 108.0 |
| C-F | O=C(O)N1CC[CH]CC1 + [F] (fluorine atom) | 115.1 |

CSc1coc(C(C)=O)n1

| bond | radicals formed | bond dissociation enthalpy (kcal/mol) |
| --- | --- | --- |
| C-S | [CH3] (methyl radical) + CC(=O)c1nc([S])co1 | 66.9 |
| C-C | CSc1coc([C]=O)n1 + [CH3] (methyl radical) | 89.2 |
| C-S | C[S] + CC(=O)c1n[c]co1 | 92.1 |
| C-H | [CH2]Sc1coc(C(C)=O)n1 + [H] (hydrogen atom) | 95.2 |
| C-H | [CH2]C(=O)c1nc(SC)co1 + [H] (hydrogen atom) | 95.7 |
| C-C | CSc1co[c]n1 + C[C]=O (acetyl radical) | 102.1 |
| C-H | CSc1[c]oc(C(C)=O)n1 + [H] (hydrogen atom) | 121.8 |

C#CC1CCCC(O)N1

| bond | radicals formed | bond dissociation enthalpy (kcal/mol) |
| --- | --- | --- |
| C-H | C#C[C]1CCCC(O)N1 + [H] (hydrogen atom) | 81.3 |
| C-O | C#CC1CCC[CH]N1 + [OH] (hydroxyl radical) | 94.0 |
| C-H | C#CC1CCC[C](O)N1 + [H] (hydrogen atom) | 94.4 |
| N-H | C#CC1CCCC(O)[N]1 + [H] (hydrogen atom) | 97.0 |
| C-H | C#CC1C[CH]CC(O)N1 + [H] (hydrogen atom) | 99.4 |
| C-H | C#CC1CC[CH]C(O)N1 + [H] (hydrogen atom) | 100.7 |
| C-H | C#CC1[CH]CCC(O)N1 + [H] (hydrogen atom) | 101.4 |
| O-H | C#CC1CCCC([O])N1 + [H] (hydrogen atom) | 106.3 |
| C-C | [C]#C + OC1CCC[CH]N1 | 116.9 |
| C-H | [C]#CC1CCCC(O)N1 + [H] (hydrogen atom) | 132.4 |

COC(=O)c1cccc2cc(OC)[nH]c12

| bond | radicals formed | bond dissociation enthalpy (kcal/mol) |
| --- | --- | --- |
| C-O | COC(=O)c1cccc2cc([O])[nH]c12 + [CH3] (methyl radical) | 50.0 |
| C-O | [CH3] (methyl radical) + COc1cc2cccc(C([O])=O)c2[nH]1 | 89.0 |
| N-H | COC(=O)c1cccc2c1[N]C(OC)=C2 + [H] (hydrogen atom) | 91.7 |
| C-H | [CH2]Oc1cc2cccc(C(=O)OC)c2[nH]1 + [H] (hydrogen atom) | 99.0 |
| C-H | [CH2]OC(=O)c1cccc2cc(OC)[nH]c12 + [H] (hydrogen atom) | 99.1 |
| C-O | C[O] (methoxy radical) + COc1cc2cccc([C]=O)c2[nH]1 | 101.0 |
| C-O | COC(=O)c1cccc2c[c][nH]c12 + C[O] (methoxy radical) | 109.1 |
| C-H | COC(=O)c1cc[c]c2cc(OC)[nH]c12 + [H] (hydrogen atom) | 112.9 |
| C-H | COC(=O)c1c[c]cc2cc(OC)[nH]c12 + [H] (hydrogen atom) | 113.2 |
| C-C | CO[C]=O + COc1cc2ccc[c]c2[nH]1 | 113.4 |
| C-H | COC(=O)c1[c]ccc2cc(OC)[nH]c12 + [H] (hydrogen atom) | 114.1 |
| C-H | COC(=O)c1cccc2[c]c(OC)[nH]c12 + [H] (hydrogen atom) | 120.8 |

Cc1cc(OC(F)(F)F)sc1[Si](C)(C)C

| bond | radicals formed | bond dissociation enthalpy (kcal/mol) |
| --- | --- | --- |
| C-H | [CH2]c1cc(OC(F)(F)F)sc1[Si](C)(C)C + [H] (hydrogen atom) | 89.6 |
| C-Si | Cc1cc(OC(F)(F)F)sc1[Si](C)C + [CH3] (methyl radical) | 91.5 |
| C-H | [CH2][Si](C)(C)c1sc(OC(F)(F)F)cc1C + [H] (hydrogen atom) | 101.0 |
| C-C | [CH3] (methyl radical) + C[Si](C)(C)c1[c]cc(OC(F)(F)F)s1 | 104.6 |
| C-O | Cc1c[c]sc1[Si](C)(C)C + [O]C(F)(F)F | 109.9 |
| C-Si | Cc1[c]sc(OC(F)(F)F)c1 + C[Si](C)C | 112.3 |
| C-H | Cc1[c]c(OC(F)(F)F)sc1[Si](C)(C)C + [H] (hydrogen atom) | 116.6 |
| C-F | Cc1cc(O[C](F)F)sc1[Si](C)(C)C + [F] (fluorine atom) | 127.8 |

CSCC#N

| bond | radicals formed | bond dissociation enthalpy (kcal/mol) |
| --- | --- | --- |
| C-S | C[S] + [CH2]C#N | 64.3 |
| C-S | [CH3] (methyl radical) + N#CC[S] | 76.2 |
| C-H | CS[CH]C#N + [H] (hydrogen atom) | 84.2 |
| C-H | [CH2]SCC#N + [H] (hydrogen atom) | 95.4 |
| C-C | [CH2]SC + [C]#N | 111.0 |